**Computed geometry (gas phase, Å, at the energy minimum)**

40
C18H21N
C -2.328 1.020 -1.372
C 2.947 -0.444 1.372
C -1.878 -1.790 -1.190
C 0.523 0.663 2.184
C 2.071 0.132 0.407
N -0.869 -0.823 -0.844
C -3.252 -1.327 -1.567
H -3.717 -1.854 -2.388
H -0.235 -1.230 -0.166
H -4.206 0.333 -0.587
C 2.469 0.087 -0.957
C 2.574 -0.466 2.737
C 3.668 -0.465 -1.331
C -3.045 -2.127 -0.299
H -0.409 1.094 2.526
H 5.487 -1.434 -0.672
H 3.246 -0.917 3.455
C -1.350 0.463 -0.350
C 4.182 -1.001 0.955
C -0.544 2.760 0.385
H 0.336 3.329 0.682
C 4.542 -1.008 -0.365
C -3.580 0.152 -1.464
C 0.839 0.715 0.844
C 1.379 0.070 3.133
H -2.614 2.038 -1.112
H 0.348 1.500 -1.084
C -0.134 1.374 -0.116
H -1.208 2.695 1.247
H -3.141 -1.581 0.630
H -1.471 -2.608 -1.770
H -1.061 3.321 -0.391
H -1.816 1.048 -2.338
H 1.810 0.469 -1.721
H -1.875 0.370 0.618
H 4.837 -1.423 1.707
H -3.388 -3.151 -0.267
H 1.088 0.049 4.174
H 3.943 -0.488 -2.376
H -4.168 0.454 -2.331
SMILES: C[C@@H](c1cccc2ccccc12)[C@H]1CC[C@@H]2C[C@@H]2N1

19
C6H8F2O2S
H -1.402 0.014 0.269
C 0.658 0.290 0.957
O -0.856 2.034 1.562
H -2.404 -1.951 -0.599
C 0.230 1.527 1.709
H 1.339 -0.303 1.569
H 0.572 -2.349 0.175
H 0.987 1.971 2.368
C -0.464 -0.512 0.405
C -0.349 -1.792 0.054
F -1.756 -3.647 0.218
O 2.706 1.837 0.155
S 1.780 0.841 -0.425
C -1.492 -2.542 -0.528
F -1.173 -2.985 -1.775
H 1.136 2.231 -2.175
C 0.565 1.758 -1.379
H -0.161 1.068 -1.802
H 0.084 2.511 -0.759
SMILES: C[S@@](=O)[C@@H](C=O)/C=C/C(F)F

19
C6H8F2O2S
C 1.064 0.987 -1.335
H 0.764 -0.974 2.982
H -2.982 -0.456 0.479
H 1.006 0.457 1.947
H -1.164 -0.708 -1.105
C 0.305 -0.319 2.246
H 0.889 -1.091 -1.981
H -0.210 1.931 0.027
H 1.676 1.867 -1.475
C -2.176 0.289 0.486
O -1.088 -2.340 1.280
C 1.497 -0.200 -2.122
C -0.907 -0.117 -0.225
F 1.495 0.106 -3.448
F 2.779 -0.517 -1.797
S -0.053 -1.380 0.843
H -0.615 0.107 2.640
O -2.291 1.339 1.072
C 0.012 1.021 -0.514
SMILES: C[S@@](=O)[C@@H](C=O)/C=C\C(F)F

25
C12H12O
H -0.314 3.276 -0.186
H -0.112 -2.459 1.155
H 1.154 -3.400 -2.822
C 0.555 -3.061 -0.783
C 0.617 2.398 1.517
C -1.369 1.470 0.294
H 0.084 2.939 2.293
C -0.069 2.281 0.194
C 0.246 -1.472 -2.553
H 0.349 -1.188 -3.591
H 2.354 1.304 1.052
H 0.603 1.813 -0.526
H -0.689 0.373 -2.017
H -2.012 1.914 1.055
C -1.122 0.016 0.630
H -1.921 1.531 -0.646
O -1.718 -0.739 2.920
H 2.248 1.957 2.778
H 0.906 -4.021 -0.432
C -0.342 -0.585 -1.657
C 0.696 -2.714 -2.125
C -0.025 -2.177 0.113
C 1.802 1.859 1.799
C -1.431 -0.390 1.847
C -0.490 -0.924 -0.309
SMILES: C=CCCC(=C=O)c1ccccc1

17
C7H7NO2
H -0.766 -0.590 3.061
O 2.461 0.800 -2.284
C -0.857 0.537 1.265
H 0.120 -3.838 0.519
C -0.673 -1.935 1.460
H -0.334 2.731 -0.080
H 2.711 0.068 -2.860
H 0.142 -0.347 -0.364
C -1.175 -0.700 2.053
C -0.249 -2.944 0.957
H -1.202 1.468 1.702
C 1.125 0.908 -2.388
C 0.045 1.838 -0.572
N 0.666 2.014 -1.672
C -0.203 0.569 0.099
O 0.446 0.190 -3.074
H -2.258 -0.770 2.178
SMILES: C#CC/C=C/C=N\C(=O)O

17
C7H7NO2
H 2.035 3.423 3.059
H 1.161 1.711 -0.701
C 1.570 3.046 2.182
C 0.314 -0.823 -1.039
N 0.305 -2.026 -1.467
C -0.717 -2.895 -1.084
C -0.597 1.020 0.349
H -1.435 -0.888 0.244
H -0.117 2.895 -0.527
C 1.053 2.621 1.181
C 0.404 2.082 -0.015
C -0.638 -0.241 -0.102
H -1.005 -4.372 0.002
H 1.117 -0.198 -1.414
O -1.816 -2.935 -1.573
H -1.354 1.334 1.056
O -0.279 -3.755 -0.149
SMILES: C#CC/C=C\C=N/C(=O)O